Reaction enthalpies from bond strengths (computed, isolated molecules, 298.15 K, bond dissociation enthalpies in kJ/mol, machine-learned potential, ±2 kJ/mol):

OCc1nncs1 + chloromethane, CCl -> CC(O)c1nncs1 + hydrogen chloride, Cl: ΔH -48.9 kJ/mol
  broken: C-H in OCc1nncs1 354.6, C-Cl in chloromethane, CCl 349.7
  formed: C-C in CC(O)c1nncs1 322.1, H-Cl in hydrogen chloride, Cl 431.1

OCc1nnon1 + chloromethane, CCl -> Cc1nnon1 + OCCl: ΔH -27.8 kJ/mol
  broken: C-C in OCc1nnon1 464.0, C-Cl in chloromethane, CCl 349.7
  formed: C-C in Cc1nnon1 493.4, C-Cl in OCCl 348.1

OCc1nsnc1F + hydrogen, [H][H] -> hydrogen fluoride, F + OCc1cnsn1: ΔH -83.2 kJ/mol
  broken: F-C in OCc1nsnc1F 525.2, H-H in hydrogen, [H][H] 435.4
  formed: F-H in hydrogen fluoride, F 570.3, C-H in OCc1cnsn1 473.5

OCn1ccnc1 + chloromethane, CCl -> methane, C + OC(Cl)n1ccnc1: ΔH -21.7 kJ/mol
  broken: H-C in OCn1ccnc1 396.9, C-Cl in chloromethane, CCl 349.7
  formed: H-C in methane, C 438.0, C-Cl in OC(Cl)n1ccnc1 330.3

OCn1nnnc1Cl + hydrogen, [H][H] -> Clc1nnn[nH]1 + methanol, CO: ΔH -20.1 kJ/mol
  broken: N-C in OCn1nnnc1Cl 390.0, H-H in hydrogen, [H][H] 435.4
  formed: N-H in Clc1nnn[nH]1 443.9, C-H in methanol, CO 401.6